Computed geometry (gas phase, Å, at the energy minimum)

30
C9H13FN2O4S
H 1.4921 3.9056 1.7990
O -2.3164 0.6356 2.4073
C 0.2796 -0.7151 0.0387
C -0.5834 0.3023 0.8335
O 1.4514 3.0112 2.1441
C -0.3337 1.0110 -1.5072
H -2.2249 0.5407 -0.5260
N 0.5362 2.3947 1.2831
O -0.4334 -1.7649 -0.5145
H -2.8239 0.2540 3.1284
O 2.9795 -1.3510 -3.6166
C 0.3526 1.1828 1.6203
H 1.6560 0.7198 -0.6764
H 3.9047 -1.1381 -3.7549
C -1.1530 -2.5514 0.4150
H -0.8996 -0.8581 2.6144
N 2.6397 -0.5298 -2.5322
H 0.7873 -1.3924 -2.7563
C -1.5101 -0.3662 1.8491
H -1.5362 -3.4080 -0.1293
H 0.0234 2.0014 -1.7771
F 1.2699 -1.2422 0.8514
C 0.8548 0.1164 -1.0998
H -0.4941 -2.8860 1.2160
C -1.2951 1.0554 -0.2957
S -2.5573 -1.6530 1.0945
H -0.8362 0.5889 -2.3765
H -1.5291 2.0695 0.0105
C 1.4177 -0.6935 -2.2140
H 0.8815 0.7603 2.4713

Structure: O/N=C/[C@H]1CC[C@@]2(/C=N/O)[C@@H](O)SCO[C@@]12F

30
C9H13FN2O4S
H 2.2767 1.5709 -1.5164
O 2.0960 1.0582 -2.3094
H 0.6555 0.7068 2.2972
O -2.3333 -2.4282 -1.3304
H 1.4123 -1.9841 -0.8229
N -1.5502 -0.6995 3.0405
H 2.4064 -0.5857 -0.4120
C -1.2341 -0.1474 1.9347
H -1.3918 3.4110 -1.0784
C 0.7756 0.6136 -2.2510
H 0.6592 -0.1034 -3.0625
C 0.2517 0.9554 0.2246
C -0.5355 2.7455 -1.0413
H -2.0789 0.1258 1.3178
H 1.8549 -1.2299 1.8209
C -0.9517 -0.7390 -1.1041
N -1.0173 -2.0100 -1.1216
H 0.3751 -2.0223 1.3114
H 0.3711 3.3250 -0.8858
H -1.8437 -0.1375 -1.2461
H -2.2568 -3.3848 -1.3057
F 1.4855 1.6486 0.2934
O -0.7431 1.8892 0.0822
H -0.7732 -1.3820 4.5877
C 0.1722 0.1379 1.5034
C 0.9952 -1.1423 1.1628
C 0.3869 -0.0625 -0.9210
S -0.4806 1.9001 -2.6377
C 1.4159 -1.0226 -0.3179
O -0.4000 -1.0066 3.7876

Structure: O/N=C\[C@H]1CC[C@]2(/C=N/O)[C@H](O)SCO[C@@]12F

35
C11H19N3O2
N -0.5823 -0.9829 4.1829
C 1.6396 0.0037 1.3791
H -1.7365 0.6320 1.6261
H 0.7151 1.4963 -2.4581
H -3.1210 0.6191 -2.2126
C -2.3111 0.1680 -1.6408
C 0.5266 -0.0933 -0.8995
H 2.3931 -0.4576 2.0196
N 2.5543 0.7936 -1.8936
C -0.4756 0.8091 -0.1318
H 1.0205 -1.7740 0.3561
H 0.7145 -1.9014 3.0101
H -1.2092 -0.9060 0.9706
O -1.2906 0.2289 4.3005
H -1.9128 -1.4319 -3.0277
H 0.0562 1.7238 0.1505
C 1.2833 0.8083 -1.8364
O 3.0126 1.7310 -2.8386
H 3.9650 1.6297 -2.7829
H -0.6359 -1.8963 -1.0174
H 2.4171 -1.0031 -0.3721
C -0.8902 0.1201 1.1679
H -1.0117 0.0496 -3.3355
C 0.1603 -0.9785 3.1452
C -0.2269 -1.1629 -1.7181
H 0.4967 -1.6937 -2.3401
H 2.0188 0.9948 1.1266
H -1.7675 0.1004 5.1229
H -2.1634 1.8695 -0.5156
C -1.3775 -0.6114 -2.5482
H -2.7644 -0.5195 -0.9113
C 1.4581 -0.8051 0.1020
H 0.2869 1.0696 2.6930
N -1.5495 1.2434 -1.0181
C 0.3076 0.1267 2.1451

Structure: O/N=C\[C@H]1CC[C@@]2(/C=N/O)CCCN[C@H]2C1

20
C7H11NO
H -1.0044 1.0973 -0.1740
H -3.0461 -0.4309 -3.5942
C 1.6256 0.1310 1.0262
C 0.4862 -0.2407 1.9657
C 1.0320 0.3701 -0.3426
N -1.9756 -0.0687 -2.1119
H 1.5509 0.0619 -1.2388
H 0.8950 2.2212 0.8762
H -0.5800 -1.5245 -1.7409
H -1.6473 -0.5550 1.4741
H 2.5264 1.9456 0.1089
C 1.5950 1.5162 0.4467
H -0.5294 -1.7354 0.7944
O -2.3249 -0.9108 -3.1822
C -1.0123 -0.5684 -1.4470
H 0.1884 0.6182 2.5699
C -0.4779 0.1447 -0.2539
C -0.6563 -0.6778 1.0387
H 0.7731 -1.0351 2.6523
H 2.5816 -0.3591 1.1324

Structure: O/N=C/[C@H]1CC[C@@H]2C[C@@H]21

40
C14H20N4OS
S -0.1487 3.5905 -5.4522
H -2.4208 3.9819 -4.5992
H 2.8983 -1.5036 0.1072
H -0.1101 -0.9539 -2.8927
N 0.9901 -0.6158 5.2387
H -3.2217 0.3013 -1.8758
C -1.0542 0.4762 -1.6029
C 0.0695 0.4388 0.6792
N -2.5619 1.4608 -3.3637
C -2.3369 0.7601 -2.3197
C 1.0746 -0.3902 -0.1419
H 2.8814 0.0457 0.9278
C -1.2498 0.6335 -0.0953
C -0.6025 -0.9651 -1.9209
H -0.8198 -1.1050 1.8898
C 0.3337 -1.5285 -0.8375
H -1.4838 -1.6050 -2.0180
H -0.8714 0.4906 2.6139
H 1.3263 -2.4183 1.8279
C 1.8829 -1.4942 2.0143
O 0.5369 -1.3685 6.3366
N -0.3295 1.4090 -4.3267
H -1.6843 1.6067 0.1409
H 0.5211 1.4196 0.8592
C -1.5105 2.0552 -4.0622
H 1.4715 0.2547 -0.9320
C -0.2368 -0.1895 2.0405
C 0.6406 -1.1652 4.1454
H 0.8639 -0.8621 7.0828
C 1.0146 -0.5457 2.8416
H -1.9760 -0.1181 0.2329
H -0.2900 1.1726 -1.9459
N 0.4897 2.0882 -5.0508
H -0.2391 -2.1002 -0.1035
C 2.2714 -0.8332 0.6987
H 1.5833 0.3628 3.0566
H 0.0689 -2.0932 4.1569
C -1.5895 3.3007 -4.6381
H 1.0420 -2.2253 -1.2882
H 2.7768 -1.7682 2.5761

Structure: O/N=C/[C@H]1CC[C@H]2CC[C@@H](/C=N\c3csnn3)C[C@H]2C1

40
C14H20N4OS
C -0.0829 0.1054 -2.0482
H -0.3880 0.4010 0.7129
C -0.2396 -1.6954 0.3271
H -1.1940 -3.1504 1.5977
H 1.4209 1.1056 -0.8630
N 0.4038 0.8479 4.5581
H -1.4279 3.6245 -4.9426
C -1.0906 1.2046 -1.8640
H -1.6063 -1.4901 1.9677
H -0.2111 2.1314 5.7621
H -2.1438 -1.0648 -0.4228
H -1.7409 -2.7153 -0.8353
H -1.5939 -1.2331 -2.8391
H -0.1019 -2.4175 3.7208
H 2.2900 -0.9611 1.1845
H 1.8346 -0.8281 3.5502
N -1.1689 2.3367 -2.4537
H 1.0763 -2.8544 2.4940
H -0.8958 0.5025 3.0208
H -1.8940 1.0144 -1.1548
O -0.5905 1.7544 4.9658
H -0.0608 -1.9929 -2.4575
C 0.9662 0.1166 -0.9250
C 0.9827 -0.7481 2.8735
C -0.7882 -1.2580 -2.1026
C -1.3213 -1.7109 -0.7460
C -0.1865 2.7354 -3.3614
H 1.9168 0.7109 1.5755
S 1.0037 3.7512 -5.2830
C -0.7767 -2.1445 1.6810
C 0.0599 0.2609 3.4817
N 1.9113 3.0972 -4.0286
H 1.7615 -0.5837 -1.2018
C 0.3992 -0.3087 0.4256
C 1.4845 -0.2888 1.4980
N 1.1554 2.6059 -3.1099
C 0.3076 -2.1213 2.7539
H 0.5536 -2.3947 0.0254
C -0.4592 3.3794 -4.5446
H 0.4347 0.2759 -2.9922

Structure: O/N=C/[C@H]1CC[C@H]2CC[C@@H](/C=N\c3csnn3)C[C@@H]2C1